Conformers, computed (isolated molecules, atoms numbered as in the SMILES, hydrogens last, machine-learned potential, ±0.004 eV)

N[C@]1(B(O)O)C[C@H]2[C@H](NO)[C@@](F)(S(N)(=O)=O)[C@@H]2CCCN1:

conformer	shape	relative energy (eV)
1	H22-N1-C2-B3 -57°; N1-C2-B3-O4 -31°; C2-B3-O4-H24 -177°; C2-B3-O5-H25 -1°; C7-C8-N9-O10 179°	0.000
2	H22-N1-C2-B3 63°; N1-C2-B3-O4 -73°; C2-B3-O4-H24 176°; C2-B3-O5-H25 -177°; C7-C8-N9-O10 177°; hydrogen bond O10-H···O16 2.11 Å; hydrogen bond N21-H···O5 2.18 Å	0.105
3	H22-N1-C2-B3 -177°; N1-C2-B3-O4 -68°; C2-B3-O4-H24 176°; C2-B3-O5-H25 -177°; C7-C8-N9-O10 -52°	0.120
4	H22-N1-C2-B3 -54°; N1-C2-B3-O4 -77°; C2-B3-O4-H24 176°; C2-B3-O5-H25 -177°; C7-C8-N9-O10 82°; hydrogen bond N21-H···O5 2.18 Å	0.211
5	H22-N1-C2-B3 61°; N1-C2-B3-O4 -75°; C2-B3-O4-H24 176°; C2-B3-O5-H25 -177°; C7-C8-N9-O10 82°; hydrogen bond N21-H···O5 2.18 Å	0.289

c1ccc2c(c1)CCCC[C@H]1NCN[C@H]21:

conformer	shape	relative energy (eV)
1	differs in other angles	0.000
2	differs in other angles	0.145
3	differs in other angles	0.192
4	differs in other angles	0.229
5	differs in other angles	0.269

CP(C)CCS(C)(=O)=O:

conformer	shape	relative energy (eV)
1	C1-P2-C4-C5 179°; P2-C4-C5-S6 -179°; C4-C5-S6-C7 -177°	0.000
2	C1-P2-C4-C5 -173°; P2-C4-C5-S6 178°; C4-C5-S6-C7 68°	0.012
3	C1-P2-C4-C5 -76°; P2-C4-C5-S6 -172°; C4-C5-S6-C7 -68°	0.019
4	C1-P2-C4-C5 180°; P2-C4-C5-S6 -82°; C4-C5-S6-C7 80°	0.045
5	C1-P2-C4-C5 25°; P2-C4-C5-S6 76°; C4-C5-S6-C7 159°	0.123

C[Si](C)(C)c1cccc(CC(=O)N2CCCC[C@H]2F)n1:

conformer	shape	relative energy (eV)
1	C1-Si2-C5-C6 120°; C8-C9-C10-C11 -55°; C9-C10-C11-O12 104°; C10-C11-N13-C14 12°	0.000
2	C1-Si2-C5-C6 -121°; C8-C9-C10-C11 72°; C9-C10-C11-O12 -9°; C10-C11-N13-C14 12°	0.103
3	C1-Si2-C5-C6 2°; C8-C9-C10-C11 68°; C9-C10-C11-O12 -6°; C10-C11-N13-C14 13°	0.103
4	C1-Si2-C5-C6 -3°; C8-C9-C10-C11 -60°; C9-C10-C11-O12 4°; C10-C11-N13-C14 11°	0.116
5	C1-Si2-C5-C6 167°; C8-C9-C10-C11 -151°; C9-C10-C11-O12 91°; C10-C11-N13-C14 19°	0.124